# Calculated effects of one substituent (isolated molecules, 298.15 K, machine-learned potential, ±2 kJ/mol)

## Deprotonation enthalpy

{"substituent": "carbamoyl", "molecule": "Cc1cccc(C(=O)OCC(N)=O)c1", "product": "Cc1cccc(C(=O)O[CH-]C(N)=O)c1", "deprotonation_enthalpy_kj_per_mol": 1533.1}
{"substituent": "methoxycarbonyl", "molecule": "COC(=O)COC(=O)c1cccc(C)c1", "product": "COC(=O)[CH-]OC(=O)c1cccc(C)c1", "deprotonation_enthalpy_kj_per_mol": 1517.3}
{"substituent": "formyl", "molecule": "Cc1cccc(C(=O)OCC=O)c1", "product": "Cc1cccc(C(=O)O[CH-]C=O)c1", "deprotonation_enthalpy_kj_per_mol": 1479.5}
{"substituent": "acetyl", "molecule": "CC(=O)COC(=O)c1cccc(C)c1", "product": "CC(=O)[CH-]OC(=O)c1cccc(C)c1", "deprotonation_enthalpy_kj_per_mol": 1493.3}
{"substituent": "methylsulfonyl", "molecule": "Cc1cccc(C(=O)OCS(C)(=O)=O)c1", "product": "Cc1cccc(C(=O)O[CH-]S(C)(=O)=O)c1", "deprotonation_enthalpy_kj_per_mol": 1508.4}
{"substituent": "nitro", "molecule": "Cc1cccc(C(=O)OC[N+](=O)[O-])c1", "product": "Cc1cccc(C(=O)O[CH-][N+](=O)[O-])c1", "deprotonation_enthalpy_kj_per_mol": 1468.0}
{"substituent": "carboxy", "molecule": "Cc1cccc(C(=O)OCC(=O)O)c1", "product": "Cc1cccc(C(=O)O[CH-]C(=O)O)c1", "deprotonation_enthalpy_kj_per_mol": 1504.3}
{"substituent": "cyano", "molecule": "Cc1cccc(C(=O)OCC#N)c1", "product": "Cc1cccc(C(=O)O[CH-]C#N)c1", "deprotonation_enthalpy_kj_per_mol": 1513.4}

{"substituent": "dimethylamino", "molecule": "C=CCNS(=O)(=O)CN(C)C", "product": "C=CC[N-]S(=O)(=O)CN(C)C", "deprotonation_enthalpy_kj_per_mol": 1440.0}
{"substituent": "nitro", "molecule": "C=CCNS(=O)(=O)C[N+](=O)[O-]", "product": "C=CC[N-]S(=O)(=O)C[N+](=O)[O-]", "deprotonation_enthalpy_kj_per_mol": 1391.3}
{"substituent": "formyl", "molecule": "C=CCNS(=O)(=O)CC=O", "product": "C=CC[N-]S(=O)(=O)CC=O", "deprotonation_enthalpy_kj_per_mol": 1407.3}
{"substituent": "carboxy", "molecule": "C=CCNS(=O)(=O)CC(=O)O", "product": "C=CC[N-]S(=O)(=O)CC(=O)O", "deprotonation_enthalpy_kj_per_mol": 1424.6}
{"substituent": "ethyl", "molecule": "C=CCNS(=O)(=O)CCC", "product": "C=CC[N-]S(=O)(=O)CCC", "deprotonation_enthalpy_kj_per_mol": 1443.8}
{"substituent": "vinyl", "molecule": "C=CCNS(=O)(=O)CC=C", "product": "C=CC[N-]S(=O)(=O)CC=C", "deprotonation_enthalpy_kj_per_mol": 1439.9}
{"substituent": "phenyl", "molecule": "C=CCNS(=O)(=O)Cc1ccccc1", "product": "C=CC[N-]S(=O)(=O)Cc1ccccc1", "deprotonation_enthalpy_kj_per_mol": 1435.0}
{"substituent": "methyl", "molecule": "C=CCNS(=O)(=O)CC", "product": "C=CC[N-]S(=O)(=O)CC", "deprotonation_enthalpy_kj_per_mol": 1447.6}
{"substituent": "bromo", "molecule": "C=CCNS(=O)(=O)CBr", "product": "C=CC[N-]S(=O)(=O)CBr", "deprotonation_enthalpy_kj_per_mol": 1416.3}
{"substituent": "chloro", "molecule": "C=CCNS(=O)(=O)CCl", "product": "C=CC[N-]S(=O)(=O)CCl", "deprotonation_enthalpy_kj_per_mol": 1419.8}
{"substituent": "mercapto", "molecule": "C=CCNS(=O)(=O)CS", "product": "C=CC[N-]S(=O)(=O)CS", "deprotonation_enthalpy_kj_per_mol": 1423.9}
{"substituent": "isopropyl", "molecule": "C=CCNS(=O)(=O)CC(C)C", "product": "C=CC[N-]S(=O)(=O)CC(C)C", "deprotonation_enthalpy_kj_per_mol": 1440.4}
{"substituent": "amino", "molecule": "C=CCNS(=O)(=O)CN", "product": "C=CC[N-]S(=O)(=O)CN", "deprotonation_enthalpy_kj_per_mol": 1429.1}
{"substituent": "aminomethyl", "molecule": "C=CCNS(=O)(=O)CCN", "product": "C=CC[N-]S(=O)(=O)CCN", "deprotonation_enthalpy_kj_per_mol": 1431.8}
{"substituent": "ethynyl", "molecule": "C#CCS(=O)(=O)NCC=C", "product": "C#CCS(=O)(=O)[N-]CC=C", "deprotonation_enthalpy_kj_per_mol": 1429.3}
{"substituent": "cyano", "molecule": "C=CCNS(=O)(=O)CC#N", "product": "C=CC[N-]S(=O)(=O)CC#N", "deprotonation_enthalpy_kj_per_mol": 1395.1}
{"substituent": "methoxy", "molecule": "C=CCNS(=O)(=O)COC", "product": "C=CC[N-]S(=O)(=O)COC", "deprotonation_enthalpy_kj_per_mol": 1437.3}
{"substituent": "H", "molecule": "C=CCNS(C)(=O)=O", "product": "C=CC[N-]S(C)(=O)=O", "deprotonation_enthalpy_kj_per_mol": 1442.4}
{"substituent": "acetamido", "molecule": "C=CCNS(=O)(=O)CNC(C)=O", "product": "C=CC[N-]S(=O)(=O)CNC(C)=O", "deprotonation_enthalpy_kj_per_mol": 1419.5}
{"substituent": "cyclopropyl", "molecule": "C=CCNS(=O)(=O)CC1CC1", "product": "C=CC[N-]S(=O)(=O)CC1CC1", "deprotonation_enthalpy_kj_per_mol": 1442.8}
{"substituent": "trifluoromethyl", "molecule": "C=CCNS(=O)(=O)CC(F)(F)F", "product": "C=CC[N-]S(=O)(=O)CC(F)(F)F", "deprotonation_enthalpy_kj_per_mol": 1406.4}
{"substituent": "fluoro", "molecule": "C=CCNS(=O)(=O)CF", "product": "C=CC[N-]S(=O)(=O)CF", "deprotonation_enthalpy_kj_per_mol": 1421.7}
{"substituent": "acetyl", "molecule": "C=CCNS(=O)(=O)CC(C)=O", "product": "C=CC[N-]S(=O)(=O)CC(C)=O", "deprotonation_enthalpy_kj_per_mol": 1416.5}
{"substituent": "hydroxymethyl", "molecule": "C=CCNS(=O)(=O)CCO", "product": "C=CC[N-]S(=O)(=O)CCO", "deprotonation_enthalpy_kj_per_mol": 1410.8}
{"substituent": "hydroxy", "molecule": "C=CCNS(=O)(=O)CO", "product": "C=CC[N-]S(=O)(=O)CO", "deprotonation_enthalpy_kj_per_mol": 1419.1}
{"substituent": "acetoxy", "molecule": "C=CCNS(=O)(=O)COC(C)=O", "product": "C=CC[N-]S(=O)(=O)COC(C)=O", "deprotonation_enthalpy_kj_per_mol": 1422.5}
{"substituent": "carbamoyl", "molecule": "C=CCNS(=O)(=O)CC(N)=O", "product": "C=CC[N-]S(=O)(=O)CC(N)=O", "deprotonation_enthalpy_kj_per_mol": 1404.3}
{"substituent": "methylthio", "molecule": "C=CCNS(=O)(=O)CSC", "product": "C=CC[N-]S(=O)(=O)CSC", "deprotonation_enthalpy_kj_per_mol": 1435.1}
{"substituent": "methylsulfonyl", "molecule": "C=CCNS(=O)(=O)CS(C)(=O)=O", "product": "C=CC[N-]S(=O)(=O)CS(C)(=O)=O", "deprotonation_enthalpy_kj_per_mol": 1394.9}
{"substituent": "benzyl", "molecule": "C=CCNS(=O)(=O)CCc1ccccc1", "product": "C=CC[N-]S(=O)(=O)CCc1ccccc1", "deprotonation_enthalpy_kj_per_mol": 1441.5}
{"substituent": "tert-butyl", "molecule": "C=CCNS(=O)(=O)CC(C)(C)C", "product": "C=CC[N-]S(=O)(=O)CC(C)(C)C", "deprotonation_enthalpy_kj_per_mol": 1436.9}
{"substituent": "methoxycarbonyl", "molecule": "C=CCNS(=O)(=O)CC(=O)OC", "product": "C=CC[N-]S(=O)(=O)CC(=O)OC", "deprotonation_enthalpy_kj_per_mol": 1430.5}

## Proton affinity

{"substituent": "H", "molecule": "O=C(O)CNC(F)F", "product": "OC(=[OH+])CNC(F)F", "proton_affinity_kj_per_mol": 812.6}
{"substituent": "chloro", "molecule": "O=C(O)C(Cl)NC(F)F", "product": "OC(=[OH+])C(Cl)NC(F)F", "proton_affinity_kj_per_mol": 779.6}
{"substituent": "2-oxopropyl", "molecule": "CC(=O)CC(NC(F)F)C(=O)O", "product": "CC(=O)CC(NC(F)F)C(O)=[OH+]", "proton_affinity_kj_per_mol": 865.7}
{"substituent": "vinyl", "molecule": "C=CC(NC(F)F)C(=O)O", "product": "C=CC(NC(F)F)C(O)=[OH+]", "proton_affinity_kj_per_mol": 821.9}
{"substituent": "phenyl", "molecule": "O=C(O)C(NC(F)F)c1ccccc1", "product": "OC(=[OH+])C(NC(F)F)c1ccccc1", "proton_affinity_kj_per_mol": 838.6}
{"substituent": "benzyl", "molecule": "O=C(O)C(Cc1ccccc1)NC(F)F", "product": "OC(=[OH+])C(Cc1ccccc1)NC(F)F", "proton_affinity_kj_per_mol": 843.5}
{"substituent": "silyl", "molecule": "O=C(O)C([SiH3])NC(F)F", "product": "OC(=[OH+])C([SiH3])NC(F)F", "proton_affinity_kj_per_mol": 830.4}
{"substituent": "trimethylsilyl", "molecule": "C[Si](C)(C)C(NC(F)F)C(=O)O", "product": "C[Si](C)(C)C(NC(F)F)C(O)=[OH+]", "proton_affinity_kj_per_mol": 860.1}